**Computed acidities (isolated molecules, 298.15 K, machine-learned potential, ±0.5 kcal/mol)**

**NCSCS**

ion formed: atom | deprotonation enthalpy (kcal/mol)
NCSC[S-]: S | 341.0

**NCSC[N+](=O)[O-]**

NCS[CH-][N+](=O)[O-]: C | 342.7

**Nc1ccc(CSCBr)cc1**

[NH-]c1ccc(CSCBr)cc1: N | 358.9

**Nc1ccc(CSCC(=O)O)cc1**

Nc1ccc(CSCC(=O)[O-])cc1: O | 338.1
Nc1ccc(CS[CH-]C(=O)O)cc1: C | 353.7
[NH-]c1ccc(CSCC(=O)O)cc1: N | 357.7